Calculated enthalpies of isomers of C14H19N7O2S (isolated molecules, 298.15 K, from a machine-learned potential, ±1.4 kJ/mol)

{"isomer": "O=S(=O)(C[C@H]1CCN[C@@H]1N/C=C\\n1ncnn1)Nc1ccccc1", "relative_enthalpy_kj_per_mol": 0.0}
{"isomer": "O=S(=O)(C[C@H]1CCN[C@H]1N/C=C\\n1ncnn1)Nc1ccccc1", "relative_enthalpy_kj_per_mol": 4.9}
{"isomer": "O=S(=O)(C[C@H]1CCN[C@@H]1N/C=C/n1ncnn1)Nc1ccccc1", "relative_enthalpy_kj_per_mol": 11.6}
{"isomer": "O=S(=O)(C[C@H]1CCN[C@H]1N/C=C/n1ncnn1)Nc1ccccc1", "relative_enthalpy_kj_per_mol": 17.2}